## Bond dissociation enthalpies, computed (isolated molecules, 298.15 K, some bonds left out, from a machine-learned potential, ±0.5 kcal/mol)

### CCCOC(=O)C(O)[N+](=O)[O-]

bond	radicals formed	bond dissociation enthalpy (kcal/mol)
O-H	CCCOC(=O)C([O])[N+](=O)[O-] + hydrogen atom, [H]	111.2
C-O	CCC[O] + O=[C]C(O)[N+](=O)[O-]	103.5
C-H	[CH2]CCOC(=O)C(O)[N+](=O)[O-] + hydrogen atom, [H]	102.1
C-H	CC[CH]OC(=O)C(O)[N+](=O)[O-] + hydrogen atom, [H]	99.5
C-H	C[CH]COC(=O)C(O)[N+](=O)[O-] + hydrogen atom, [H]	99.2
C-O	CCCOC(=O)[CH][N+](=O)[O-] + hydroxyl radical, [OH]	97.9
C-O	[CH2]CC + [O]C(=O)C(O)[N+](=O)[O-]	96.1
C-C	ethyl radical, [CH2]C + [CH2]OC(=O)C(O)[N+](=O)[O-]	91.6
C-C	methyl radical, [CH3] + [CH2]COC(=O)C(O)[N+](=O)[O-]	91.4
C-H	CCCOC(=O)[C](O)[N+](=O)[O-] + hydrogen atom, [H]	90.0
C-C	CCCO[C]=O + O=[N+]([O-])[CH]O	77.0
C-N	CCCOC(=O)[CH]O + O=[N+][O-]	44.4

### CC(C)c1ccnc(CO)n1

bond	radicals formed	bond dissociation enthalpy (kcal/mol)
C-H	CC(C)c1[c]cnc(CO)n1 + hydrogen atom, [H]	114.7
O-H	CC(C)c1ccnc(C[O])n1 + hydrogen atom, [H]	109.4
C-H	CC(C)c1c[c]nc(CO)n1 + hydrogen atom, [H]	106.8
C-H	[CH2]C(C)c1ccnc(CO)n1 + hydrogen atom, [H]	102.2
C-C	CC(C)c1ccn[c]n1 + [CH2]O	100.0
C-C	isopropyl radical, C[CH]C + OCc1n[c]ccn1	98.7
C-H	C[C](C)c1ccnc(CO)n1 + hydrogen atom, [H]	86.6
C-O	[CH2]c1nccc(C(C)C)n1 + hydroxyl radical, [OH]	86.2
C-H	CC(C)c1ccnc([CH]O)n1 + hydrogen atom, [H]	80.4
C-C	methyl radical, [CH3] + C[CH]c1ccnc(CO)n1	77.7

### CN(C)CC(=O)N(C)CCO

bond	radicals formed	bond dissociation enthalpy (kcal/mol)
O-H	CN(C)CC(=O)N(C)CC[O] + hydrogen atom, [H]	107.7
C-O	[CH2]CN(C)C(=O)CN(C)C + hydroxyl radical, [OH]	98.8
C-H	CN(C)CC(=O)N(C)[CH]CO + hydrogen atom, [H]	95.9
C-H	[CH2]N(C)CC(=O)N(C)CCO + hydrogen atom, [H]	94.8
C-N	C[N]C(=O)CN(C)C + [CH2]CO	94.7
C-H	[CH2]N(CCO)C(=O)CN(C)C + hydrogen atom, [H]	93.6
C-H	CN(C)CC(=O)N(C)C[CH]O + hydrogen atom, [H]	92.2
C-N	CN(C)C[C]=O + C[N]CCO	91.4
C-N	CN(C)CC(=O)[N]CCO + methyl radical, [CH3]	91.3
C-H	CN(C)[CH]C(=O)N(C)CCO + hydrogen atom, [H]	87.4
C-C	[CH2]N(C)C(=O)CN(C)C + [CH2]O	83.3
C-C	[CH2]N(C)C + CN([C]=O)CCO	80.2
C-N	methyl radical, [CH3] + C[N]CC(=O)N(C)CCO	79.6
C-N	C[N]C + [CH2]C(=O)N(C)CCO	77.9

### Cc1c(B(O)OCCO)n[nH]c1F

bond	radicals formed	bond dissociation enthalpy (kcal/mol)
B-O	Cc1c([B]OCCO)n[nH]c1F + hydroxyl radical, [OH]	152.4
B-O	Cc1c([B]O)n[nH]c1F + [O]CCO	140.5
C-B	Cc1[c]n[nH]c1F + O[B]OCCO	128.6
C-F	Cc1[c][nH]nc1B(O)OCCO + fluorine atom, [F]	128.1
O-H	Cc1c(B([O])OCCO)n[nH]c1F + hydrogen atom, [H]	119.5
C-C	methyl radical, [CH3] + OCCOB(O)c1[c]c(F)[nH]n1	113.1
O-H	Cc1c(B(O)OCC[O])n[nH]c1F + hydrogen atom, [H]	106.9
C-H	Cc1c(B(O)O[CH]CO)n[nH]c1F + hydrogen atom, [H]	98.7
C-O	[CH2]COB(O)c1n[nH]c(F)c1C + hydroxyl radical, [OH]	96.0
C-O	Cc1c(B([O])O)n[nH]c1F + [CH2]CO	95.9
C-H	Cc1c(B(O)OC[CH]O)n[nH]c1F + hydrogen atom, [H]	92.6
C-H	[CH2]c1c(B(O)OCCO)n[nH]c1F + hydrogen atom, [H]	92.0
C-C	[CH2]OB(O)c1n[nH]c(F)c1C + [CH2]O	86.0

### Nc1ccc2cccc(C(=O)O)c2c1

bond	radicals formed	bond dissociation enthalpy (kcal/mol)
C-H	Nc1ccc2c[c]cc(C(=O)O)c2c1 + hydrogen atom, [H]	113.5
C-H	Nc1[c]cc2cccc(C(=O)O)c2c1 + hydrogen atom, [H]	113.2
C-H	Nc1c[c]c2cccc(C(=O)O)c2c1 + hydrogen atom, [H]	113.1
C-H	Nc1[c]c2c(C(=O)O)cccc2cc1 + hydrogen atom, [H]	113.0
C-H	Nc1ccc2cc[c]c(C(=O)O)c2c1 + hydrogen atom, [H]	112.8
C-H	Nc1ccc2[c]ccc(C(=O)O)c2c1 + hydrogen atom, [H]	112.8
O-H	Nc1ccc2cccc(C([O])=O)c2c1 + hydrogen atom, [H]	108.0
C-O	Nc1ccc2cccc([C]=O)c2c1 + hydroxyl radical, [OH]	107.1
C-C	Nc1ccc2ccc[c]c2c1 + O=[C]O	105.6
C-N	amino radical, [NH2] + O=C(O)c1cccc2cc[c]cc12	105.3
N-H	[NH]c1ccc2cccc(C(=O)O)c2c1 + hydrogen atom, [H]	90.6

### CS(=O)CC(N)C1CC1

bond	radicals formed	bond dissociation enthalpy (kcal/mol)
C-H	CS(=O)CC(N)C1[CH]C1 + hydrogen atom, [H]	108.9
C-H	CS(=O)CC(N)[C]1CC1 + hydrogen atom, [H]	108.0
N-H	CS(=O)CC([NH])C1CC1 + hydrogen atom, [H]	101.5
C-H	[CH2]S(=O)CC(N)C1CC1 + hydrogen atom, [H]	101.0
C-H	CS(=O)[CH]C(N)C1CC1 + hydrogen atom, [H]	99.5
C-C	CS(=O)C[CH]N + [CH]1CC1	88.9
C-H	CS(=O)C[C](N)C1CC1 + hydrogen atom, [H]	87.7
C-C	[CH2]S(C)=O + N[CH]C1CC1	84.2
C-N	CS(=O)C[CH]C1CC1 + amino radical, [NH2]	83.8
C-S	C[S]=O + [CH2]C(N)C1CC1	56.3
C-S	methyl radical, [CH3] + NC(C[S]=O)C1CC1	54.9

### ClCC1C2CCCC12

bond	radicals formed	bond dissociation enthalpy (kcal/mol)
C-H	ClCC1[C]2CCCC21 + hydrogen atom, [H]	109.3
C-H	ClC[C]1C2CCCC12 + hydrogen atom, [H]	104.4
C-H	ClCC1C2C[CH]CC12 + hydrogen atom, [H]	97.5
C-H	ClCC1C2[CH]CCC21 + hydrogen atom, [H]	96.6
C-C	[CH2]Cl + [CH]1C2CCCC12	96.6
C-Cl	chlorine atom, [Cl] + [CH2]C1C2CCCC12	82.2

### Cc1ccc(OS(=O)(=O)O)cc1

bond	radicals formed	bond dissociation enthalpy (kcal/mol)
C-H	Cc1c[c]c(OS(=O)(=O)O)cc1 + hydrogen atom, [H]	115.2
C-H	Cc1[c]cc(OS(=O)(=O)O)cc1 + hydrogen atom, [H]	113.1
O-H	Cc1ccc(OS([O])(=O)=O)cc1 + hydrogen atom, [H]	109.0
C-C	methyl radical, [CH3] + O=S(=O)(O)Oc1cc[c]cc1	104.2
C-O	Cc1cc[c]cc1 + [O]S(=O)(=O)O	102.2
O-S	Cc1ccc(O[S](=O)=O)cc1 + hydroxyl radical, [OH]	92.3
C-H	[CH2]c1ccc(OS(=O)(=O)O)cc1 + hydrogen atom, [H]	90.0
O-S	Cc1ccc([O])cc1 + O=[S](=O)O	60.2